# Reaction enthalpies from bond strengths, computed (gas phase, 298.15 K, bond dissociation enthalpies in kcal/mol, ±0.6 kcal/mol)

CC(=O)OC(C)Cc1ccc(Cl)cc1 + bromine (BrBr) -> bromomethane (CBr) + CC(=O)OC(Br)Cc1ccc(Cl)cc1
Broken: C-C in CC(=O)OC(C)Cc1ccc(Cl)cc1 90.8, Br-Br in bromine (BrBr) 46.0
Formed: C-Br in bromomethane (CBr) 70.2, C-Br in CC(=O)OC(Br)Cc1ccc(Cl)cc1 69.6
ΔH = 136.8 - 139.8 = -3.0 kcal/mol

CCCC(N)CC(=O)OC + hydrogen fluoride (F) -> fluoromethane (CF) + CCCC(N)CC(=O)O
Broken: C-O in CCCC(N)CC(=O)OC 88.2, F-H in hydrogen fluoride (F) 136.3
Formed: C-F in fluoromethane (CF) 110.3, O-H in CCCC(N)CC(=O)O 110.2
ΔH = 224.5 - 220.5 = 4.0 kcal/mol